# Bond dissociation enthalpies, calculated (gas phase, 298.15 K, some bonds left out, from a machine-learned potential, ±2 kJ/mol)

## COc1ccc(N=CC=CCCO)cc1

bond  radicals formed                   bond dissociation enthalpy (kJ/mol)
C-H   COc1[c]cc(N=CC=CCCO)cc1 + [H]     473.5
C-H   COc1c[c]c(N=CC=CCCO)cc1 + [H]     468.7
C-H   COc1ccc(N=CC=[C]CCO)cc1 + [H]     451.5
O-H   COc1ccc(N=CC=CCC[O])cc1 + [H]     444.5
C-C   [CH]=Nc1ccc(OC)cc1 + [CH]=CCCO    441.8
C-C   [CH]=CC=Nc1ccc(OC)cc1 + [CH2]CO   431.9
C-O   C[O] + OCCC=CC=Nc1cc[c]cc1        426.1
C-H   COc1ccc(N=C[C]=CCCO)cc1 + [H]     421.0
C-H   [CH2]Oc1ccc(N=CC=CCCO)cc1 + [H]   407.9
C-H   COc1ccc(N=[C]C=CCCO)cc1 + [H]     405.7
C-O   [CH2]CC=CC=Nc1ccc(OC)cc1 + [OH]   397.9
C-N   COc1cc[c]cc1 + [N]=CC=CCCO        390.7
C-H   COc1ccc(N=CC=CC[CH]O)cc1 + [H]    387.7
C-H   COc1ccc(N=CC=C[CH]CO)cc1 + [H]    341.7
C-C   [CH2]C=CC=Nc1ccc(OC)cc1 + [CH2]O  281.2
C-O   [CH3] + [O]c1ccc(N=CC=CCCO)cc1    257.3

## CP(C)C=CC=N

bond  radicals formed        bond dissociation enthalpy (kJ/mol)
C-H   CP(C)C=[C]C=N + [H]    433.8
C-H   CP(C)[C]=CC=N + [H]    424.2
C-C   [CH]=CP(C)C + [CH]=N   423.1
C-H   [CH2]P(C)C=CC=N + [H]  405.8
C-H   CP(C)C=C[C]=N + [H]    400.7
N-H   CP(C)C=CC=[N] + [H]    376.6
C-P   C[P]C + [CH]=CC=N      352.6
C-P   [CH3] + C[P]C=CC=N     283.8

## CP(C)C=CC=NCl

bond  radicals formed          bond dissociation enthalpy (kJ/mol)
C-H   CP(C)[C]=CC=NCl + [H]    429.8
C-H   CP(C)C=[C]C=NCl + [H]    428.0
C-H   [CH2]P(C)C=CC=NCl + [H]  409.3
C-P   C[P]C + [CH]=CC=NCl      360.3
C-P   [CH3] + C[P]C=CC=NCl     287.9
Cl-N  CP(C)C=CC=[N] + [Cl]     234.3

## CP(C)N=CC=CCCl

bond  radicals formed           bond dissociation enthalpy (kJ/mol)
C-H   CP(C)N=CC=[C]CCl + [H]    456.5
C-H   CP(C)N=C[C]=CCCl + [H]    433.4
C-C   [CH]=NP(C)C + [CH]=CCCl   427.4
C-C   [CH]=CC=NP(C)C + [CH2]Cl  418.7
C-H   [CH2]P(C)N=CC=CCCl + [H]  408.0
C-H   CP(C)N=[C]C=CCCl + [H]    395.6
C-H   CP(C)N=CC=C[CH]Cl + [H]   336.5
C-P   [CH3] + C[P]N=CC=CCCl     291.6
N-P   C[P]C + [N]=CC=CCCl       286.6
C-Cl  [CH2]C=CC=NP(C)C + [Cl]   272.7

## CS(=O)(=O)C=CC=N[N+](=O)[O-]

bond  radicals formed                         bond dissociation enthalpy (kJ/mol)
C-H   CS(=O)(=O)[C]=CC=N[N+](=O)[O-] + [H]    469.4
C-H   [CH2]S(=O)(=O)C=CC=N[N+](=O)[O-] + [H]  436.1
C-H   CS(=O)(=O)C=[C]C=N[N+](=O)[O-] + [H]    435.4
C-S   C[S](=O)=O + [CH]=CC=N[N+](=O)[O-]      327.2
C-S   [CH3] + O=[N+]([O-])N=CC=C[S](=O)=O     304.9
N-N   CS(=O)(=O)C=CC=[N] + O=[N+][O-]         149.0

## CS(=O)(=O)N=CC=C[N+](=O)[O-]

bond  radicals formed                         bond dissociation enthalpy (kJ/mol)
C-H   CS(=O)(=O)N=CC=[C][N+](=O)[O-] + [H]    492.0
C-H   CS(=O)(=O)N=C[C]=C[N+](=O)[O-] + [H]    452.3
C-C   [CH]=NS(C)(=O)=O + [CH]=C[N+](=O)[O-]   451.5
C-H   [CH2]S(=O)(=O)N=CC=C[N+](=O)[O-] + [H]  433.9
C-H   CS(=O)(=O)N=[C]C=C[N+](=O)[O-] + [H]    390.1
C-S   [CH3] + O=[N+]([O-])C=CC=N[S](=O)=O     326.3
C-N   [CH]=CC=NS(C)(=O)=O + O=[N+][O-]        284.4
N-S   C[S](=O)=O + [N]=CC=C[N+](=O)[O-]       259.9